# Calculated electron affinities of radicals (gas phase, 298.15 K, machine-learned potential, ±2 kJ/mol)

radical: anion | electron affinity (kJ/mol)
CC(N)C[CH]C(=O)O: CC(N)C[CH-]C(=O)O | 181
CC(N)CCC([O])=O: CC(N)CCC(=O)[O-] | 339
[C]#CC1(C#N)CCCN1: [C-]#CC1(C#N)CCCN1 | 349
C#CC1(C#N)CCC[N]1: C#CC1(C#N)CCC[N-]1 | 172